Reaction thermochemistry, computed (isolated molecules, 298.15 K, from a machine-learned potential, ±2 kJ/mol)

| reaction | type | heat of reaction (kJ/mol) | ΔG (kJ/mol) |
| --- | --- | --- | --- |
| OCC(O)C(O)B(O)O + ClCl → OCC(O)(Cl)C(O)B(O)O + Cl | chlorination of a saturated carbon | -151.7 | -146.7 |
| CP(C)C1NC1CCl + O → CP(C)C1NC1CO + Cl | exchange of chlorine for hydroxyl | 18.9 | 22.5 |
| O=C(O)n1cnnc1 + CO → COC(=O)n1cnnc1 + O | esterification with methanol | -23.8 | -19.4 |
| CC(=O)CSCF + O → CC(O)(O)CSCF | hydration of the carbonyl group | -28.0 | 24.4 |
| OB(O)OCCl + ClCl → OB(O)OC(Cl)Cl + Cl | chlorination of a saturated carbon | -107.9 | -104.3 |
| OCc1cscc1S + O[N+](=O)[O-] → O=[N+]([O-])c1scc(CO)c1S + O | nitration of the aromatic ring with nitric acid | -110.1 | -105.1 |
| CNC(=O)C(N)Br + C → CC(N)Br + CNC=O | exchange of groups with methane | 25.7 | 16.7 |
| CC(C)C(O)C(O)CF + C → CC(C)C(O)C(C)O + CF | exchange of groups with methane | 22.2 | 16.2 |
| NCC1CCCO1 + C → CC1CCCO1 + CN | exchange of groups with methane | 23.1 | 13.1 |
| COCCCCCS + C → CCCCCS + COC | exchange of groups with methane | 24.1 | 17.4 |
| CC#CC=[O+][O-] + ClCl → [O-][O+]=CC#CCCl + Cl | chlorination of a saturated carbon | -89.3 | -86.4 |